**Calculated geometry of O=C(/C=C\Oc1ccccc1)CCCO, C12H14O3 (gas phase, Å, at the energy minimum)**

Rotational constants (GHz): 1.515, 0.228, 0.213

29
C12H14O3
O 0.0620 1.6466 -3.1841
C -0.0496 1.1986 -2.0519
C -1.2990 0.4993 -1.7072
C -1.6435 -0.0965 -0.5568
O -0.8736 -0.0973 0.5545
C -1.2020 -0.9931 1.5552
C -1.6351 -2.2824 1.2774
C -1.9162 -3.1397 2.3378
C -1.7514 -2.7162 3.6503
C -1.2984 -1.4252 3.9076
C -1.0235 -0.5560 2.8606
C 1.0405 1.3441 -1.0193
C 2.2451 2.1841 -1.4309
C 3.1492 1.5756 -2.5006
O 2.7587 1.8704 -3.8237
H -2.0270 0.4651 -2.5045
H -2.6025 -0.5895 -0.4523
H -1.7306 -2.6208 0.2556
H -2.2532 -4.1451 2.1300
H -1.9681 -3.3878 4.4679
H -1.1648 -1.0899 4.9259
H -0.6785 0.4521 3.0367
H 1.3533 0.3361 -0.7305
H 0.5780 1.7567 -0.1204
H 2.8432 2.3356 -0.5301
H 1.9237 3.1709 -1.7683
H 4.1561 1.9762 -2.3884
H 3.2137 0.4904 -2.3449
H 1.7938 1.8377 -3.8455